## Conformers, computed (isolated molecules, atoms numbered as in the SMILES, hydrogens last, from a machine-learned potential, ±0.4 kJ/mol)

### FC(F)(F)[C@H]1C[C@H]1S

| conformer | shape | relative energy (kJ/mol) |
| --- | --- | --- |
| 1 | F1-C2-C5-C6 102°; C6-C7-S8-H13 142° | 0.0 |
| 2 | F1-C2-C5-C6 -140°; C6-C7-S8-H13 -72° | 3.4 |
| 3 | F1-C2-C5-C6 -25°; C6-C7-S8-H13 31° | 6.2 |

### FC(F)(F)[C@H]1C[C@@H]1S

| conformer | shape | relative energy (kJ/mol) |
| --- | --- | --- |
| 1 | F1-C2-C5-C6 -35°; C6-C7-S8-H13 -146° | 0.0 |
| 2 | F1-C2-C5-C6 -33°; C6-C7-S8-H13 74° | 1.0 |
| 3 | F1-C2-C5-C6 -156°; C6-C7-S8-H13 -30° | 9.7 |